# Reaction enthalpies from bond strengths (computed, isolated molecules, 298.15 K, bond dissociation enthalpies in kcal/mol, ±0.5 kcal/mol)

CCCOCCO + hydrogen sulfide (S) → OCS + CCCOC; broken C-C in CCCOCCO 85.1, S-H in hydrogen sulfide (S) 90.9; formed C-S in OCS 72.8, C-H in CCCOC 96.0; ΔH 176.0 - 168.8 = 7.2 kcal/mol